Geometry and vibrations (calculated, gas phase, Å, at the energy minimum)

C=C[C@@H](C[C@H](C=C)c1cccs1)NC(C)=O, C13H17NOS:

33
C=C[C@@H](C[C@H](C=C)c1cccs1)NC(C)=O
C -3.166 0.883 0.433
C 0.700 -0.248 -1.455
H -0.732 -0.165 4.194
C -2.182 0.854 -0.710
H 2.609 -3.760 -1.581
C 1.483 -0.726 -0.229
H 2.260 0.014 -0.011
H -4.048 1.436 0.117
H -0.131 -0.924 -1.660
H 2.112 2.042 -1.755
H 0.361 3.378 0.375
C 0.614 -0.842 1.001
H -0.740 -2.436 0.490
H -0.700 1.441 0.549
C 0.141 1.182 -1.375
C -1.058 -1.505 2.478
H 2.060 3.852 -0.168
C -0.431 -1.698 1.216
S 0.843 0.189 2.360
C -0.473 -0.510 3.207
H 2.783 -2.383 0.384
C 1.215 3.184 -0.259
N -0.939 1.326 -0.422
C 2.175 -2.048 -0.450
H 1.367 -0.286 -2.320
O -2.487 0.444 -1.818
H -2.757 1.331 1.336
C 2.079 -2.820 -1.531
C 1.233 2.182 -1.134
H 1.479 -2.547 -2.387
H -0.303 1.383 -2.353
H -3.470 -0.139 0.650
H -1.899 -2.083 2.829

Harmonic vibrations (cm^-1): 24, 34, 44, 60, 71, 81, 86, 96, 146, 158, 191, 202, 244, 261, 321, 335, 373, 432, 495, 516, 528, 540, 546, 591, 603, 615, 640, 646, 707, 730, 756, 777, 847, 862, 870, 920, 922, 938, 939, 964, 994, 999, 1022, 1024, 1030, 1052, 1058, 1061, 1078, 1093, 1124, 1148, 1192, 1241, 1256, 1278, 1295, 1324, 1330, 1334, 1357, 1381, 1396, 1401, 1409, 1456, 1459, 1473, 1476, 1491, 1493, 1544, 1574, 1688, 1695, 1743, 3016, 3038, 3055, 3056, 3096, 3139, 3146, 3146, 3146, 3158, 3160, 3205, 3220, 3244, 3244, 3254, 3613
Zero-point energy: 7.440 eV
Entropy at 298.15 K (vibrations below 60 cm^-1 counted as 60): 561.2 J/(mol K)
Rotational constants (GHz): 0.498, 0.453, 0.376

C=C[C@H](C[C@H](C=C)NC(C)=O)c1cccs1, C13H17NOS:

33
C=C[C@H](C[C@H](C=C)NC(C)=O)c1cccs1
H -1.760 -0.314 -4.579
S 1.367 -2.129 -0.615
C -0.591 -0.344 -2.827
H -1.404 0.294 -0.974
H -0.437 2.181 0.322
H 1.395 0.201 1.501
H -2.136 -1.878 0.133
C -0.351 -0.701 3.068
H 1.463 -4.279 0.537
C -1.707 -0.118 -3.518
C -0.569 0.343 2.002
H 2.242 4.708 0.530
H -1.281 -1.240 3.221
H 1.624 0.545 -1.229
H 2.639 2.307 0.448
C 0.791 -3.482 0.268
H -1.102 -4.112 1.083
C -0.542 -3.370 0.536
C 0.530 1.684 0.252
H -2.595 0.266 -3.035
H 0.435 -1.403 2.793
C -0.450 -0.086 -1.350
H 0.532 1.752 -1.876
H 0.420 4.422 0.396
C -1.102 -2.168 0.018
C 1.626 2.698 0.399
H 0.287 -0.738 -3.329
C 0.627 0.983 -1.107
O -1.669 0.810 1.756
H -0.073 -0.209 3.999
N 0.562 0.749 1.364
C 1.421 4.012 0.443
C -0.191 -1.384 -0.631

Harmonic vibrations (cm^-1): 25, 42, 57, 61, 63, 71, 73, 94, 111, 159, 184, 218, 238, 264, 322, 348, 361, 386, 425, 455, 491, 518, 538, 593, 610, 622, 626, 653, 692, 704, 738, 760, 844, 863, 893, 916, 925, 936, 947, 949, 979, 1008, 1013, 1016, 1045, 1059, 1060, 1076, 1098, 1123, 1145, 1184, 1194, 1221, 1254, 1270, 1287, 1316, 1322, 1323, 1341, 1366, 1386, 1403, 1405, 1459, 1466, 1471, 1482, 1488, 1494, 1551, 1577, 1688, 1696, 1742, 3014, 3047, 3049, 3078, 3095, 3124, 3132, 3137, 3147, 3148, 3164, 3208, 3222, 3237, 3239, 3254, 3626
Zero-point energy: 7.421 eV
Entropy at 298.15 K (vibrations below 60 cm^-1 counted as 60): 570.0 J/(mol K)
Rotational constants (GHz): 0.570, 0.408, 0.319